Vibrations, calculated (gas phase, harmonic)

COC(=O)[C@@H]1c2c(nnn2C)C[C@@H](N)[C@@H]1C(=O)[C@@H](C)NN, C12H20N6O3:

Harmonic vibrations (cm^-1): 30, 44, 62, 69, 88, 98, 107, 130, 140, 157, 161, 165, 180, 199, 212, 221, 232, 243, 264, 286, 303, 309, 332, 349, 369, 386, 403, 435, 487, 501, 530, 581, 629, 663, 674, 705, 719, 744, 764, 785, 834, 842, 864, 889, 917, 921, 955, 959, 988, 1005, 1043, 1056, 1070, 1075, 1088, 1105, 1124, 1139, 1151, 1155, 1184, 1186, 1202, 1214, 1220, 1237, 1255, 1263, 1272, 1286, 1295, 1310, 1316, 1322, 1340, 1360, 1370, 1401, 1410, 1424, 1430, 1454, 1478, 1488, 1491, 1493, 1496, 1505, 1508, 1509, 1524, 1542, 1626, 1663, 1664, 1761, 1807, 3008, 3040, 3051, 3064, 3069, 3071, 3078, 3084, 3099, 3120, 3142, 3149, 3156, 3178, 3181, 3458, 3470, 3485, 3571, 3581
Zero-point energy: 214.9 kcal/mol
Entropy at 298.15 K (vibrations below 60 cm^-1 counted as 60): 627.5 J/(mol K)
Rotational constants (GHz): 0.435, 0.284, 0.213

COC(=O)[C@@H]1c2c(nnn2C)C[C@H](N)[C@@H]1C(=O)[C@@H](C)NN, C12H20N6O3:

Harmonic vibrations (cm^-1): 22, 36, 46, 68, 79, 92, 105, 134, 135, 158, 163, 170, 181, 184, 215, 221, 226, 250, 259, 274, 286, 299, 324, 336, 355, 365, 398, 417, 488, 509, 552, 599, 647, 670, 699, 713, 725, 737, 771, 792, 821, 850, 876, 891, 904, 915, 948, 965, 982, 1005, 1026, 1042, 1057, 1079, 1090, 1117, 1126, 1145, 1153, 1156, 1183, 1188, 1207, 1212, 1217, 1233, 1256, 1260, 1290, 1302, 1307, 1316, 1319, 1334, 1346, 1362, 1378, 1407, 1414, 1426, 1429, 1451, 1477, 1486, 1490, 1496, 1497, 1507, 1507, 1512, 1522, 1546, 1637, 1662, 1673, 1751, 1795, 3033, 3040, 3040, 3049, 3053, 3055, 3062, 3066, 3116, 3116, 3130, 3139, 3152, 3174, 3182, 3462, 3475, 3500, 3578, 3587
Zero-point energy: 214.8 kcal/mol
Entropy at 298.15 K (vibrations below 60 cm^-1 counted as 60): 631.7 J/(mol K)
Rotational constants (GHz): 0.495, 0.241, 0.197